A distorted molecule: calculated positions (Å) and forces (kcal/mol/Å, ±0.2); atoms in the order of the SMILES, hydrogens last

**C=C(C)[C@@H](Br)CCC(C)C**

Energy above the relaxed shape: 6.7 kcal/mol

{"atoms": ["C", "C", "C", "C", "Br", "C", "C", "C", "C", "C", "H", "H", "H", "H", "H", "H", "H", "H", "H", "H", "H", "H", "H", "H", "H", "H", "H"],
 "positions": [[-1.589, 2.809, -0.491], [-1.664, 1.54, -0.775], [-1.435, 1.012, -2.159], [-1.972, 0.541, 0.34], [-3.783, -0.189, 0.047], [-0.964, -0.583, 0.399], [0.444, -0.101, 0.752], [1.471, -1.232, 0.968], [2.762, -0.677, 1.457], [1.65, -2.051, -0.313], [-1.365, 3.567, -1.256], [-1.777, 3.205, 0.51], [-1.324, 1.841, -2.851], [-2.232, 0.36, -2.463], [-0.526, 0.377, -2.187], [-2.058, 1.082, 1.255], [-0.96, -1.124, -0.525], [-1.332, -1.251, 1.219], [0.796, 0.501, -0.09], [0.367, 0.528, 1.643], [1.042, -1.846, 1.761], [3.2, 0.001, 0.643], [2.616, -0.072, 2.36], [3.512, -1.425, 1.649], [2.003, -1.472, -1.108], [2.389, -2.847, -0.142], [0.724, -2.575, -0.631]],
 "forces": [[2.2, 59.8, 8.2], [-9.3, -48.8, 1.5], [20.5, -5.6, 9.1], [7.8, 13.7, -37.6], [3.5, -0.7, 0.4], [-9.2, -12.7, 42.3], [-0.8, -1.4, -10.4], [-32.9, -2.0, -6.5], [23.3, 41.0, -21.8], [-17.2, -41.5, 33.5], [-1.7, -10.5, 7.6], [1.9, -5.6, -6.1], [0.2, -2.5, -2.9], [-13.2, -3.8, -5.2], [-6.7, 10.6, -1.0], [-0.1, 3.7, 15.8], [-2.9, -9.1, -10.6], [9.7, 3.8, -17.6], [2.7, 7.3, 4.2], [5.2, 1.2, -1.6], [1.5, -8.8, -1.3], [-11.2, -16.4, 25.7], [3.0, -2.8, -4.9], [4.0, -9.4, 3.3], [11.4, 25.6, -28.7], [-2.6, 4.2, -0.5], [10.9, 10.6, 5.1]]}